Electron affinities of radicals, computed (isolated molecules, 298.15 K, ±0.03 eV):

radical,anion,electron affinity (eV)
[C]#CC1CCCC(N(C)C)N1,[C-]#CC1CCCC(N(C)C)N1,3.035
C#CC1CCCC(N(C)C)[N]1,C#CC1CCCC(N(C)C)[N-]1,1.334
[CH2]C(=O)C=CCSC,[CH2-]C(=O)C=CCSC,2.158
CO[CH]C(=O)c1cccc(C(N)=O)c1,CO[CH-]C(=O)c1cccc(C(N)=O)c1,2.025
COCC(=O)c1cccc(C([NH])=O)c1,COCC(=O)c1cccc(C([NH-])=O)c1,3.386
COc1ccc(C(=N)C[N]C(C)=O)cc1,COc1ccc(C(=N)C[N-]C(C)=O)cc1,3.129
[CH2]C(=O)NCC(=N)c1ccc(OC)cc1,[CH2-]C(=O)NCC(=N)c1ccc(OC)cc1,1.833